Conformers (calculated, isolated molecules, atoms numbered as in the SMILES, hydrogens last, ±0.4 kJ/mol):

CO[C@H](C)n1cnnc1O

conformer	shape	relative energy (kJ/mol)
1	C1-O2-C3-C4 -173°; O2-C3-N5-C6 63°; N8-C9-O10-H19 1°	0.00
2	C1-O2-C3-C4 -173°; O2-C3-N5-C6 -111°; N8-C9-O10-H19 0°	5.13
3	C1-O2-C3-C4 61°; O2-C3-N5-C6 97°; N8-C9-O10-H19 -1°	12.35
4	C1-O2-C3-C4 63°; O2-C3-N5-C6 -78°; N8-C9-O10-H19 -1°	14.49
5	C1-O2-C3-C4 -75°; O2-C3-N5-C6 32°; N8-C9-O10-H19 -2°	15.61

O=[N+]([O-])c1ccc(C2=C[C@H]2c2ccco2)cc1

conformer	shape	relative energy (kJ/mol)
1	O1-N2-C4-C5 179°; C6-C7-C8-C9 -172°; C9-C10-C11-C12 -151°	0.00
2	O1-N2-C4-C5 179°; C6-C7-C8-C9 -170°; C9-C10-C11-C12 31°	1.19
3	O1-N2-C4-C5 -179°; C6-C7-C8-C9 -169°; C9-C10-C11-C12 24°	1.28

C=C(C#CC)CO/C=C\C(C)=O

conformer	shape	relative energy (kJ/mol)
1	C1-C2-C6-O7 -3°; C2-C6-O7-C8 -80°; C6-O7-C8-C9 174°; C8-C9-C10-C11 0°	0.00
2	C1-C2-C6-O7 126°; C2-C6-O7-C8 -71°; C6-O7-C8-C9 160°; C8-C9-C10-C11 -4°	1.33
3	C1-C2-C6-O7 -121°; C2-C6-O7-C8 -93°; C6-O7-C8-C9 169°; C8-C9-C10-C11 -1°	2.61
4	C1-C2-C6-O7 -122°; C2-C6-O7-C8 -92°; C6-O7-C8-C9 168°; C8-C9-C10-C11 -1°	2.76
5	C1-C2-C6-O7 0°; C2-C6-O7-C8 176°; C6-O7-C8-C9 176°; C8-C9-C10-C11 -1°	3.04

CC(C)(C)C(=O)c1cccc2c(/C=N/O)ccc(NN)c12

conformer	shape	relative energy (kJ/mol)
1	C1-C2-C5-O6 158°; C2-C5-C7-C8 -90°; C11-C12-C13-N14 -2°; C13-N14-O15-H35 -180°; C17-C18-N19-N20 -7°; hydrogen bond N19-H···O6 2.24 Å	0.00
2	C1-C2-C5-O6 160°; C2-C5-C7-C8 -92°; C11-C12-C13-N14 -156°; C13-N14-O15-H35 -178°; C17-C18-N19-N20 -94°; hydrogen bond N20-H···O6 2.05 Å	0.18
3	C1-C2-C5-O6 34°; C2-C5-C7-C8 -90°; C11-C12-C13-N14 -1°; C13-N14-O15-H35 -179°; C17-C18-N19-N20 -2°; hydrogen bond N19-H···O6 2.26 Å	0.28
4	C1-C2-C5-O6 -156°; C2-C5-C7-C8 89°; C11-C12-C13-N14 -152°; C13-N14-O15-H35 -178°; C17-C18-N19-N20 6°; hydrogen bond N19-H···O6 2.24 Å	2.62
5	C1-C2-C5-O6 -83°; C2-C5-C7-C8 -90°; C11-C12-C13-N14 154°; C13-N14-O15-H35 178°; C17-C18-N19-N20 -2°; hydrogen bond N19-H···O6 2.28 Å	3.39

CC(=O)N[C@H](C(C)=O)c1ccccc1

conformer	shape	relative energy (kJ/mol)
1	C1-C2-N4-C5 177°; C2-N4-C5-C6 -157°; N4-C5-C6-C7 168°; N4-C5-C9-C10 -113°	0.00
2	C1-C2-N4-C5 178°; C2-N4-C5-C6 -159°; N4-C5-C6-C7 174°; N4-C5-C9-C10 66°	0.10
3	C1-C2-N4-C5 172°; C2-N4-C5-C6 -62°; N4-C5-C6-C7 149°; N4-C5-C9-C10 71°	5.30
4	C1-C2-N4-C5 -171°; C2-N4-C5-C6 -62°; N4-C5-C6-C7 -31°; N4-C5-C9-C10 37°	13.14
5	C1-C2-N4-C5 -1°; C2-N4-C5-C6 -169°; N4-C5-C6-C7 173°; N4-C5-C9-C10 45°	14.18

C#C[C@H]1C[C@H]1SC

conformer	shape	relative energy (kJ/mol)
1	C4-C5-S6-C7 146°	0.00
2	C4-C5-S6-C7 -78°	5.20